Bond strengths, computed (isolated molecules, 298.15 K, ±0.5 kcal/mol)

NNc1nnc(N)o1:

bond,radicals formed,bond dissociation enthalpy (kcal/mol)
N-N,[NH2] + [NH]c1nnc(N)o1,48.3
N-H,N[N]c1nnc(N)o1 + [H],73.9
N-H,[NH]Nc1nnc(N)o1 + [H],84.4
N-H,[NH]c1nnc(NN)o1 + [H],85.4
C-N,[NH]N + Nc1nn[c]o1,95.5
C-N,NNc1nn[c]o1 + [NH2],115.6

C#CCNC(=O)C(C#C)CN:

bond,radicals formed,bond dissociation enthalpy (kcal/mol)
C-C,C#C[CH]C(=O)NCC#C + [CH2]N,69.8
C-C,C#CCN[C]=O + C#C[CH]CN,78.4
C-H,C#C[CH]NC(=O)C(C#C)CN + [H],82.0
C-H,C#CCNC(=O)[C](C#C)CN + [H],84.0
C-N,C#C[CH2] + C#CC(CN)C([NH])=O,85.6
C-N,C#CCNC(=O)C([CH2])C#C + [NH2],88.4
C-H,C#CCNC(=O)C(C#C)[CH]N + [H],93.5
C-N,C#CC[NH] + C#CC([C]=O)CN,99.9
N-H,C#CCNC(=O)C(C#C)C[NH] + [H],102.3
N-H,C#CC[N]C(=O)C(C#C)CN + [H],110.4
C-C,[C]#C + C#CC(CN)C(=O)N[CH2],116.6
C-C,C#CCNC(=O)[CH]CN + [C]#C,120.0
C-H,[C]#CC(CN)C(=O)NCC#C + [H],133.3
C-H,[C]#CCNC(=O)C(C#C)CN + [H],133.7

Nc1ccc(C=S)cc1:

bond,radicals formed,bond dissociation enthalpy (kcal/mol)
N-H,[NH]c1ccc(C=S)cc1 + [H],90.8
C-H,Nc1ccc([C]=S)cc1 + [H],91.8
C-C,Nc1cc[c]cc1 + [CH]=S,105.4
C-N,[NH2] + S=Cc1cc[c]cc1,106.5
C-H,Nc1[c]cc(C=S)cc1 + [H],113.2
C-H,Nc1c[c]c(C=S)cc1 + [H],114.2

Nc1ccc(CN(C=O)CBr)cc1:

bond,radicals formed,bond dissociation enthalpy (kcal/mol)
C-Br,[CH2]N(C=O)Cc1ccc(N)cc1 + [Br],65.7
C-N,[CH2]c1ccc(N)cc1 + O=C[N]CBr,86.8
C-H,Nc1ccc([CH]N(C=O)CBr)cc1 + [H],87.3
N-H,[NH]c1ccc(CN(C=O)CBr)cc1 + [H],91.5
C-H,Nc1ccc(CN([C]=O)CBr)cc1 + [H],94.6
C-N,Nc1ccc(C[N]CBr)cc1 + [CH]=O,95.3
C-N,Nc1ccc(C[N]C=O)cc1 + [CH2]Br,95.4
C-H,Nc1ccc(CN([CH]Br)C=O)cc1 + [H],96.9
C-C,Nc1cc[c]cc1 + [CH2]N(C=O)CBr,100.1
C-N,[NH2] + O=CN(CBr)Cc1cc[c]cc1,104.8
C-H,Nc1c[c]c(CN(C=O)CBr)cc1 + [H],113.0
C-H,Nc1[c]cc(CN(C=O)CBr)cc1 + [H],113.3

OB(O)c1ccc(OC(F)(F)F)cc1Cl:

bond,radicals formed,bond dissociation enthalpy (kcal/mol)
C-O,[O]c1ccc(B(O)O)c(Cl)c1 + F[C](F)F,82.2
C-Cl,OB(O)c1[c]cc(OC(F)(F)F)cc1 + [Cl],95.7
C-O,OB(O)c1cc[c]cc1Cl + [O]C(F)(F)F,109.8
C-H,OB(O)c1[c]cc(OC(F)(F)F)cc1Cl + [H],113.3
C-H,OB(O)c1c[c]c(OC(F)(F)F)cc1Cl + [H],114.4
C-H,OB(O)c1ccc(OC(F)(F)F)[c]c1Cl + [H],116.9
O-H,[O]B(O)c1ccc(OC(F)(F)F)cc1Cl + [H],118.5
C-B,O[B]O + FC(F)(F)Oc1cc[c]c(Cl)c1,122.0
C-F,OB(O)c1ccc(O[C](F)F)cc1Cl + [F],126.8
B-O,[OH] + O[B]c1ccc(OC(F)(F)F)cc1Cl,151.1

COCc1cc(C)[nH]n1:

bond,radicals formed,bond dissociation enthalpy (kcal/mol)
C-O,C[O] + [CH2]c1cc(C)[nH]n1,74.8
C-O,[CH3] + Cc1cc(C[O])n[nH]1,84.1
C-H,CO[CH]c1cc(C)[nH]n1 + [H],86.7
C-H,[CH2]c1cc(COC)n[nH]1 + [H],89.9
C-H,[CH2]OCc1cc(C)[nH]n1 + [H],96.3
N-H,COCC1=N[N]C(C)=C1 + [H],103.2
C-C,[CH2]OC + Cc1c[c]n[nH]1,104.6
C-C,COCc1c[c][nH]n1 + [CH3],111.0
C-H,COCc1[c]c(C)[nH]n1 + [H],120.7